**Bond lengths and angles of C#C[C@H]1CCCC[C@@H](CC)CC1, computed (isolated molecules, atoms numbered as in the SMILES, hydrogens last)**

| bond | length (Å) |
| --- | --- |
| C1#C2 | 1.206 |
| C2-C3 | 1.466 |
| C3-C4 | 1.535 |
| C4-C5 | 1.532 |
| C5-C6 | 1.536 |
| C6-C7 | 1.531 |
| C7-C8 | 1.532 |
| C8-C9 | 1.532 |
| C9-C10 | 1.523 |
| C8-C11 | 1.541 |
| C11-C12 | 1.529 |
| C12-C3 | 1.534 |

| angle | value (degrees) |
| --- | --- |
| C1-C2-C3 | 178.6 |
| C2-C3-C4 | 108.8 |
| C2-C3-C12 | 108.8 |
| C4-C3-C12 | 115.8 |
| C3-C4-C5 | 116.9 |
| C4-C5-C6 | 115.3 |
| C5-C6-C7 | 116.2 |
| C6-C7-C8 | 118.7 |
| C7-C8-C9 | 109.2 |
| C7-C8-C11 | 112.8 |
| C9-C8-C11 | 110.7 |
| C8-C9-C10 | 113.3 |
| C8-C11-C12 | 115.4 |
| C11-C12-C3 | 116.4 |